Calculated positions (Å), relaxed molecules. Atoms in the order of the SMILES, hydrogens last

33
C14H15NO3
C 2.27 -2.78 -0.80
C 2.43 -1.82 0.11
C 1.90 -0.42 -0.02
O 1.20 -0.31 -1.24
C 0.85 0.97 -1.56
C -0.24 1.24 -2.28
C -1.20 0.23 -2.74
C -1.92 0.43 -4.05
C -2.67 0.58 -2.76
C 1.02 -0.09 1.17
C 1.57 0.48 2.31
C 0.78 0.76 3.42
C -0.57 0.46 3.35
N -1.42 0.76 4.51
O -2.60 0.46 4.44
O -0.89 1.28 5.48
C -1.15 -0.10 2.22
C -0.35 -0.37 1.13
H 1.74 -2.58 -1.72
H 2.67 -3.77 -0.64
H 2.96 -2.03 1.03
H 2.75 0.28 -0.02
H 1.54 1.74 -1.23
H -0.42 2.27 -2.54
H -0.96 -0.79 -2.48
H -2.12 -0.44 -4.65
H -1.68 1.33 -4.60
H -3.38 -0.18 -2.49
H -2.94 1.58 -2.44
H 2.63 0.72 2.34
H 1.18 1.21 4.31
H -2.21 -0.31 2.21
H -0.77 -0.80 0.23

Bonds of each atom but hydrogen, with their lengths:
C1: C2 1.33, H19 1.08, H20 1.08
C2: C1 1.33, C3 1.50, H21 1.08
C3: C2 1.50, O4 1.41, C10 1.52, H22 1.10
O4: C3 1.41, C5 1.37
C5: O4 1.37, C6 1.33, H23 1.09
C6: C5 1.33, C7 1.47, H24 1.08
C7: C6 1.47, C8 1.51, C9 1.51, H25 1.08
C8: C7 1.51, C9 1.50, H26 1.08, H27 1.08
C9: C7 1.51, C8 1.50, H28 1.07, H29 1.08
C10: C3 1.52, C11 1.39, C18 1.40
C11: C10 1.39, C12 1.39, H30 1.09
C12: C11 1.39, C13 1.38, H31 1.07
C13: C12 1.38, N14 1.47, C17 1.39
N14: C13 1.47, O15 1.22, O16 1.22
O15: N14 1.22
O16: N14 1.22
C17: C13 1.39, C18 1.38, H32 1.08
C18: C10 1.40, C17 1.38, H33 1.08

Double bonds: C1=C2, C5=C6, N14=O15
Aromatic bonds: C10:C11, C10:C18, C11:C12, C12:C13, C13:C17, C17:C18

SMILES: C=C[C@@H](O/C=C\C1CC1)c1ccc([N+](=O)[O-])cc1

---

23
C6H13F2NO
C -0.66 2.13 -1.18
N -0.78 0.90 -0.40
C -1.66 1.12 0.74
C 0.55 0.46 0.03
C 0.56 -0.99 0.50
C 0.10 -1.95 -0.60
O -1.28 -1.81 -0.86
C 1.94 -1.39 0.97
F 2.34 -0.59 2.01
F 2.86 -1.23 -0.02
H -0.22 2.94 -0.59
H -1.65 2.44 -1.51
H -0.04 1.95 -2.05
H -1.25 1.87 1.42
H -1.81 0.19 1.28
H -2.63 1.46 0.38
H 0.94 1.12 0.82
H 1.22 0.54 -0.83
H -0.09 -1.12 1.36
H 0.70 -1.78 -1.50
H 0.26 -2.98 -0.29
H -1.41 -0.86 -1.01
H 2.00 -2.42 1.31

Bonds of each atom but hydrogen, with their lengths:
C1: N2 1.46, H11 1.09, H12 1.09, H13 1.08
N2: C1 1.46, C3 1.46, C4 1.47
C3: N2 1.46, H14 1.09, H15 1.09, H16 1.09
C4: N2 1.47, C5 1.52, H17 1.10, H18 1.09
C5: C4 1.52, C6 1.53, C8 1.51, H19 1.09
C6: C5 1.53, O7 1.41, H20 1.09, H21 1.09
O7: C6 1.41, H22 0.97
C8: C5 1.51, F9 1.37, F10 1.36, H23 1.09
F9: C8 1.37
F10: C8 1.36

SMILES: CN(C)C[C@@H](CO)C(F)F

---

29
C11H16O2
C 1.46 -1.95 -6.06
O 0.74 -2.25 -4.86
C 0.88 -1.34 -3.89
O 1.56 -0.34 -4.01
C 0.11 -1.72 -2.69
C 0.12 -0.94 -1.60
C -0.61 -1.25 -0.40
C -0.63 -0.50 0.73
C 0.06 0.75 0.93
C 0.03 1.49 2.05
C -0.71 1.21 3.32
C 0.28 1.09 4.48
C -1.72 2.32 3.60
H 2.52 -1.89 -5.86
H 1.12 -1.01 -6.48
H 1.25 -2.77 -6.74
H -0.44 -2.65 -2.73
H 0.71 -0.03 -1.65
H -1.18 -2.17 -0.41
H -1.23 -0.87 1.55
H 0.65 1.13 0.10
H 0.60 2.42 2.06
H -1.25 0.27 3.23
H 0.84 2.01 4.60
H -0.25 0.89 5.41
H 0.99 0.28 4.31
H -2.45 2.40 2.79
H -1.21 3.28 3.70
H -2.26 2.13 4.53

Bonds of each atom but hydrogen, with their lengths:
C1: O2 1.43, H14 1.08, H15 1.08, H16 1.09
O2: C1 1.43, C3 1.34
C3: O2 1.34, O4 1.22, C5 1.48
O4: C3 1.22
C5: C3 1.48, C6 1.34, H17 1.08
C6: C5 1.34, C7 1.44, H18 1.09
C7: C6 1.44, C8 1.36, H19 1.08
C8: C7 1.36, C9 1.44, H20 1.08
C9: C8 1.44, C10 1.34, H21 1.09
C10: C9 1.34, C11 1.50, H22 1.09
C11: C10 1.50, C12 1.53, C13 1.53, H23 1.09
C12: C11 1.53, H24 1.08, H25 1.09, H26 1.09
C13: C11 1.53, H27 1.09, H28 1.09, H29 1.09

Double bonds: C3=O4, C5=C6, C7=C8, C9=C10

SMILES: COC(=O)/C=C/C=C\C=C/C(C)C

---

17
C4H8O4S
C -1.47 -0.71 2.13
S 0.18 -1.07 1.64
O 0.33 -2.50 1.60
O 1.07 -0.28 2.44
C 0.24 -0.49 -0.01
C 1.03 0.54 -0.32
C 1.20 1.06 -1.71
O 0.41 0.40 -2.68
O -0.96 0.82 -2.43
H -1.61 0.37 2.14
H -2.16 -1.20 1.45
H -1.58 -1.11 3.14
H -0.35 -1.04 -0.74
H 1.59 1.02 0.46
H 2.23 0.88 -2.05
H 1.01 2.13 -1.74
H -1.17 1.18 -3.30

Bonds of each atom but hydrogen, with their lengths:
C1: S2 1.76, H10 1.09, H11 1.09, H12 1.09
S2: C1 1.76, O3 1.44, O4 1.43, C5 1.75
O3: S2 1.44
O4: S2 1.43
C5: S2 1.75, C6 1.33, H13 1.09
C6: C5 1.33, C7 1.49, H14 1.07
C7: C6 1.49, O8 1.41, H15 1.10, H16 1.09
O8: C7 1.41, O9 1.45
O9: O8 1.45, H17 0.96

Double bonds: S2=O3, S2=O4, C5=C6

SMILES: CS(=O)(=O)/C=C/COO